Calculated vibrations of C=C(C)CC(=C=O)B(O)O, C6H9BO3 (isolated molecules, harmonic):

Vibrational wavenumbers, cm⁻¹: 40, 75, 86, 122, 125, 169, 202, 273, 374, 398, 411, 432, 513, 535, 578, 625, 635, 666, 688, 777, 837, 925, 929, 993, 1012, 1039, 1060, 1072, 1134, 1219, 1307, 1312, 1340, 1411, 1416, 1436, 1451, 1481, 1491, 1502, 1698, 2176, 3032, 3034, 3079, 3098, 3134, 3138, 3229, 3786, 3870
Zero-point energy: 391.0 kJ/mol
Entropy at 298.15 K (vibrations below 60 cm^-1 counted as 60): 432.8 J/(mol K)
Rotational constants (GHz): 1.700, 1.002, 0.732